Electron affinities of radicals, calculated (isolated molecules, 298.15 K, machine-learned potential, ±0.02 eV)

radical,anion,electron affinity (eV)
N#C[CH]C(=O)C(=O)CCc1ccccc1,N#C[CH-]C(=O)C(=O)CCc1ccccc1,3.341
N#CCC(=O)C(=O)[CH]Cc1ccccc1,N#CCC(=O)C(=O)[CH-]Cc1ccccc1,2.853
N#C[CH]CC(=O)C(=O)CC=O,N#C[CH-]CC(=O)C(=O)CC=O,2.528
N#CC[CH]C(=O)C(=O)CC=O,N#CC[CH-]C(=O)C(=O)CC=O,3.119
N#CCCC(=O)C(=O)[CH]C=O,N#CCCC(=O)C(=O)[CH-]C=O,3.647
[NH]C(=O)CC(=O)C(=O)CC(F)F,[NH-]C(=O)CC(=O)C(=O)CC(F)F,3.775
NC(=O)[CH]C(=O)C(=O)CC(F)F,NC(=O)[CH-]C(=O)C(=O)CC(F)F,3.329
NC(=O)CC(=O)C(=O)[CH]C(F)F,NC(=O)CC(=O)C(=O)[CH-]C(F)F,3.628
[NH]CC(=O)C(=O)CCCl,[NH-]CC(=O)C(=O)CCCl,1.600
N[CH]C(=O)C(=O)CCCl,N[CH-]C(=O)C(=O)CCCl,1.825
NCC(=O)C(=O)[CH]CCl,NCC(=O)C(=O)[CH-]CCl,2.865